One bond to hydrogen stretched or pressed: computed positions (Å) and forces (eV/Å, ±0.009); atoms in the order of the SMILES, hydrogens last

molecule	bond	relaxed length (Å)	length (Å)	force on H, away from its neighbour (eV/Å)	energy above the relaxed shape (eV)
CN(C)[C@H]1C(=O)NC(=O)[C@H]1Oc1ccccc1	C15–H29	1.080	1.187	-2.788	0.165
FCSCCl	C2–H6	1.087	1.000	3.749	0.149
CP(C)CC[C@H](Br)CCl	C1–H10	1.091	1.199	-2.642	0.159
CC(=O)O[C@H](C[N+](=O)[O-])N(C)C	C6–H18	1.086	0.956	6.520	0.373
CC#C[C@H]1C(=O)OC[C@H]1C#N	C8–H17	1.090	0.959	6.405	0.368
C[S@](=O)/C=N/C(=O)Cc1ccccc1	C14–H25	1.084	0.997	3.871	0.155

# CN(C)[C@H]1C(=O)NC(=O)[C@H]1Oc1ccccc1

atom	x (Å)	y (Å)	z (Å)	Fx (eV/Å)	Fy (eV/Å)	Fz (eV/Å)
C1	-1.967	0.638	1.252	0.018	-0.013	-0.026
N2	-1.366	-0.464	0.512	-0.015	0.005	0.036
C3	-2.078	-1.710	0.762	-0.035	0.022	-0.028
C4	-1.201	-0.198	-0.900	0.002	-0.007	-0.021
C5	-2.472	0.353	-1.563	-0.042	-0.032	-0.004
O6	-3.515	-0.227	-1.732	0.034	0.017	0.000
N7	-2.242	1.681	-1.877	0.007	-0.003	0.016
C8	-0.972	2.138	-1.563	0.020	0.001	0.008
O9	-0.604	3.278	-1.615	-0.005	0.004	-0.006
C10	-0.152	0.904	-1.187	0.010	-0.019	-0.012
O11	0.698	1.241	-0.135	-0.010	0.016	-0.007
C12	1.711	0.375	0.171	0.009	-0.030	-0.002
C13	1.956	-0.820	-0.495	-0.024	0.070	0.037
C14	3.033	-1.611	-0.099	0.108	-0.126	0.006
C15	3.853	-1.224	0.949	1.975	-1.447	0.728
C16	3.594	-0.024	1.610	0.103	-0.073	0.059
C17	2.529	0.774	1.226	-0.018	-0.016	-0.046
H18	-1.930	0.399	2.312	0.000	-0.004	0.013
H19	-3.016	0.814	0.978	-0.011	0.003	-0.003
H20	-1.395	1.550	1.096	0.001	0.004	0.003
H21	-1.570	-2.525	0.250	0.004	-0.012	-0.009
H22	-2.054	-1.909	1.832	0.004	-0.002	0.017
H23	-3.123	-1.682	0.431	0.028	-0.001	0.007
H24	-0.943	-1.137	-1.387	0.001	0.017	0.011
H25	-2.964	2.291	-2.227	-0.011	0.006	-0.004
H26	0.422	0.636	-2.082	-0.007	0.004	0.004
H27	1.325	-1.154	-1.304	0.005	-0.005	-0.006
H28	3.221	-2.541	-0.618	-0.012	0.012	0.001
H29	4.766	-1.907	1.280	-2.145	1.602	-0.777
H30	4.225	0.290	2.429	-0.003	0.008	-0.003
H31	2.315	1.710	1.721	0.008	-0.001	0.010

# FCSCCl

atom	x (Å)	y (Å)	z (Å)	Fx (eV/Å)	Fy (eV/Å)	Fz (eV/Å)
F1	1.187	-1.000	-1.252	0.090	0.022	-0.017
C2	-0.145	-1.027	-0.886	1.300	3.216	0.848
S3	-0.359	-0.824	0.872	0.011	0.067	0.035
C4	0.157	0.884	1.004	-0.019	-0.006	0.012
Cl5	-0.948	2.043	0.213	0.002	0.001	0.012
H6	-0.528	-1.919	-1.128	-1.415	-3.352	-0.905
H7	-0.655	-0.227	-1.417	0.027	0.057	0.026
H8	1.135	1.019	0.556	0.006	-0.001	-0.007
H9	0.190	1.128	2.060	0.000	-0.003	-0.004

# CP(C)CC[C@H](Br)CCl

atom	x (Å)	y (Å)	z (Å)	Fx (eV/Å)	Fy (eV/Å)	Fz (eV/Å)
C1	-1.823	-0.865	-1.291	-0.305	-1.019	2.136
P2	-0.871	0.692	-1.084	-0.003	-0.027	0.065
C3	-0.566	1.091	-2.849	0.011	-0.018	-0.010
C4	0.786	-0.024	-0.689	-0.007	0.004	0.034
C5	0.891	-0.567	0.734	0.020	0.000	-0.019
C6	0.685	0.476	1.815	0.016	-0.018	0.009
Br7	2.158	1.770	1.783	0.000	0.006	0.004
C8	0.665	-0.091	3.217	0.008	-0.004	-0.013
Cl9	-0.787	-1.115	3.441	-0.005	-0.002	0.003
H10	-1.985	-1.391	-0.226	0.343	1.152	-2.353
H11	-2.808	-0.636	-1.696	-0.031	-0.038	0.080
H12	-1.317	-1.564	-1.960	-0.001	-0.053	0.076
H13	0.128	1.929	-2.916	-0.007	-0.008	0.006
H14	-1.499	1.390	-3.323	-0.012	0.003	-0.002
H15	-0.149	0.240	-3.390	-0.001	0.002	-0.003
H16	1.009	-0.821	-1.402	0.006	-0.011	-0.008
H17	1.527	0.765	-0.839	0.004	0.003	-0.001
H18	1.866	-1.037	0.885	-0.014	0.004	-0.004
H19	0.137	-1.342	0.890	-0.002	0.004	-0.001
H20	-0.205	1.072	1.632	-0.017	0.010	-0.002
H21	1.534	-0.717	3.404	-0.007	0.013	0.000
H22	0.609	0.696	3.960	0.003	-0.005	0.002

# CC(=O)O[C@H](C[N+](=O)[O-])N(C)C

atom	x (Å)	y (Å)	z (Å)	Fx (eV/Å)	Fy (eV/Å)	Fz (eV/Å)
C1	-1.637	-1.161	2.737	0.037	0.011	-0.001
C2	-1.293	-0.048	1.793	-0.020	0.018	0.017
O3	-1.676	1.090	1.883	0.013	-0.025	-0.024
O4	-0.488	-0.484	0.803	-0.012	0.001	0.003
C5	-0.008	0.531	-0.134	0.096	-0.039	-0.083
C6	-1.122	0.737	-1.148	4.867	-2.746	-2.789
N7	-0.651	1.670	-2.207	0.092	-0.042	-0.055
O8	-0.387	2.808	-1.857	-0.029	0.004	0.023
O9	-0.552	1.234	-3.343	-0.003	0.010	-0.031
N10	1.213	0.130	-0.721	0.027	-0.001	0.037
C11	1.187	-1.136	-1.441	0.009	0.013	0.015
C12	2.326	0.192	0.213	-0.029	0.019	0.005
H13	-0.725	-1.559	3.178	-0.013	0.005	-0.001
H14	-2.118	-1.969	2.190	-0.011	-0.012	-0.005
H15	-2.296	-0.786	3.512	-0.003	-0.001	0.000
H16	0.147	1.452	0.422	-0.014	-0.002	-0.001
H17	-1.412	-0.186	-1.636	0.067	-0.025	-0.017
H18	-1.867	1.154	-0.718	-5.081	2.846	2.932
H19	2.154	-1.272	-1.920	0.002	-0.006	-0.003
H20	1.000	-1.989	-0.781	-0.002	-0.009	0.000
H21	0.435	-1.115	-2.225	-0.012	0.002	-0.012
H22	3.256	0.065	-0.336	0.017	-0.005	-0.009
H23	2.342	1.168	0.694	0.001	-0.013	-0.003
H24	2.269	-0.584	0.987	0.002	-0.001	-0.001

# CC#C[C@H]1C(=O)OC[C@H]1C#N

atom	x (Å)	y (Å)	z (Å)	Fx (eV/Å)	Fy (eV/Å)	Fz (eV/Å)
C1	2.109	-0.952	-2.329	-0.024	-0.008	-0.013
C2	1.360	-0.770	-1.091	-0.048	0.015	0.079
C3	0.741	-0.635	-0.065	0.056	-0.010	-0.082
C4	-0.046	-0.433	1.145	-0.013	-0.006	0.032
C5	0.496	0.781	1.913	0.019	0.006	0.024
O6	1.422	0.814	2.660	-0.034	-0.002	-0.026
O7	-0.260	1.869	1.618	0.098	0.017	0.110
C8	-1.280	1.537	0.674	-2.084	-1.318	5.624
C9	-1.485	0.028	0.850	-0.051	-0.029	0.087
C10	-2.121	-0.600	-0.300	0.004	0.005	-0.002
N11	-2.640	-1.073	-1.218	-0.002	-0.003	0.002
H12	1.427	-1.060	-3.170	0.009	-0.001	0.005
H13	2.729	-1.843	-2.271	0.004	-0.005	0.002
H14	2.753	-0.096	-2.514	0.013	0.012	-0.005
H15	-0.007	-1.309	1.788	0.003	0.002	-0.007
H16	-2.163	2.120	0.911	-0.036	-0.039	0.090
H17	-0.975	1.741	-0.212	2.072	1.373	-5.903
H18	-2.101	-0.150	1.733	0.014	-0.011	-0.017

# C[S@](=O)/C=N/C(=O)Cc1ccccc1

atom	x (Å)	y (Å)	z (Å)	Fx (eV/Å)	Fy (eV/Å)	Fz (eV/Å)
C1	1.683	0.943	-1.745	-0.008	0.004	-0.011
S2	0.981	2.602	-1.773	-0.018	-0.007	-0.023
O3	1.926	3.504	-1.081	0.009	0.006	0.008
C4	-0.292	2.200	-0.559	0.012	0.007	0.017
N5	-1.291	1.502	-0.882	-0.012	0.006	-0.002
C6	-2.244	1.212	0.132	0.033	-0.060	-0.039
O7	-2.903	2.065	0.664	-0.033	0.044	0.026
C8	-2.370	-0.272	0.407	-0.001	0.015	0.009
C9	-1.023	-0.919	0.602	0.020	-0.051	-0.038
C10	-0.528	-1.845	-0.311	0.003	-0.022	-0.037
C11	0.738	-2.400	-0.141	-0.013	0.016	0.004
C12	1.524	-2.024	0.941	0.036	-0.029	-0.007
C13	1.036	-1.099	1.859	-0.005	-0.033	-0.045
C14	-0.230	-0.553	1.691	1.305	-2.463	-2.454
H15	2.530	0.956	-2.425	0.010	0.003	-0.003
H16	2.006	0.711	-0.732	0.003	-0.007	0.020
H17	0.923	0.241	-2.083	0.000	0.000	-0.002
H18	-0.094	2.629	0.429	0.005	0.002	-0.003
H19	-3.005	-0.382	1.284	-0.001	0.001	-0.006
H20	-2.880	-0.720	-0.447	0.004	0.001	0.005
H21	-1.133	-2.133	-1.161	0.002	0.003	0.011
H22	1.107	-3.123	-0.855	0.003	-0.003	-0.001
H23	2.507	-2.454	1.073	-0.008	0.005	-0.003
H24	1.640	-0.806	2.706	-0.004	0.003	-0.001
H25	-0.578	0.107	2.352	-1.342	2.560	2.575